Bond lengths and angles, computed (gas phase, atoms numbered as in the SMILES, hydrogens last)

**CS(=O)(=O)c1nc(Br)nc(Oc2ccncc2OC(F)(F)F)n1**

bond	length (Å)
C1-S2	1.759
S2=O3	1.428
S2=O4	1.429
S2-C5	1.804
C5:N6	1.324
N6:C7	1.335
C7-Br8	1.870
C7:N9	1.317
N9:C10	1.333
C10-O11	1.334
O11-C12	1.383
C12:C13	1.380
C13:C14	1.391
C14:N15	1.334
N15:C16	1.333
C16:C17	1.386
C17-O18	1.388
O18-C19	1.357
C19-F20	1.316
C19-F21	1.330
C19-F22	1.330
C10:N23	1.325
N23:C5	1.323
C17:C12	1.386

angle	value (degrees)
C1-S2-O3	109.2
C1-S2-O4	109.1
C1-S2-C5	103.2
O3-S2-O4	121.0
O3-S2-C5	106.6
O4-S2-C5	106.2
S2-C5-N6	118.2
S2-C5-N23	114.2
N6-C5-N23	127.6
C5-N6-C7	112.5
N6-C7-Br8	116.2
N6-C7-N9	127.0
Br8-C7-N9	116.8
C7-N9-C10	113.4

**CS(=O)(=O)c1nc(C(=O)Nc2oncc2C#N)c(CO)[nH]1**

bond	length (Å)
C1-S2	1.759
S2=O3	1.425
S2=O4	1.435
S2-C5	1.762
C5:N6	1.308
N6:C7	1.373
C7-C8	1.464
C8=O9	1.217
C8-N10	1.376
N10-C11	1.369
C11:O12	1.334
O12:N13	1.406
N13:C14	1.300
C14:C15	1.426
C15-C16	1.417
C16#N17	1.158
C7:C18	1.382
C18-C19	1.500
C19-O20	1.403
C18:N21	1.361
N21:C5	1.361
C15:C11	1.367

angle	value (degrees)
C1-S2-O3	108.5
C1-S2-O4	109.5
C1-S2-C5	102.9
O3-S2-O4	121.2
O3-S2-C5	109.4
O4-S2-C5	103.9
S2-C5-N6	127.6
S2-C5-N21	120.2
N6-C5-N21	112.3
C5-N6-C7	104.3
N6-C7-C8	122.1
N6-C7-C18	111.3
C8-C7-C18	126.5
C7-C8-O9	123.7

**CS(=O)(=O)c1nc(C(N)=O)cnc1NC(=O)[C@H]1CC[C@H](/C=N/O)O1**

bond	length (Å)
C1-S2	1.758
S2=O3	1.430
S2=O4	1.432
S2-C5	1.803
C5:N6	1.327
N6:C7	1.328
C7-C8	1.500
C8-N9	1.348
C8=O10	1.217
C7:C11	1.394
C11:N12	1.326
N12:C13	1.335
C13-N14	1.387
N14-C15	1.370
C15=O16	1.213
C15-C17	1.514
C17-C18	1.537
C18-C19	1.525
C19-C20	1.516
C20-C21	1.492
C21=N22	1.271
N22-O23	1.397
C20-O24	1.440
C13:C5	1.404
O24-C17	1.427

angle	value (degrees)
C1-S2-O3	108.0
C1-S2-O4	110.1
C1-S2-C5	104.2
O3-S2-O4	119.6
O3-S2-C5	105.4
O4-S2-C5	108.4
S2-C5-N6	112.4
S2-C5-C13	126.3
N6-C5-C13	120.7
C5-N6-C7	118.3
N6-C7-C8	118.9
N6-C7-C11	120.7
C8-C7-C11	120.3
C7-C8-N9	114.2

**CS(=O)(=O)c1nc(C(N)=O)cnc1NC(=O)[C@H]1CC[C@@H](/C=N/O)O1**

bond	length (Å)
C1-S2	1.761
S2=O3	1.437
S2=O4	1.435
S2-C5	1.781
C5:N6	1.323
N6:C7	1.330
C7-C8	1.497
C8-N9	1.351
C8=O10	1.217
C7:C11	1.394
C11:N12	1.324
N12:C13	1.337
C13-N14	1.370
N14-C15	1.390
C15=O16	1.210
C15-C17	1.533
C17-C18	1.519
C18-C19	1.525
C19-C20	1.537
C20-C21	1.496
C21=N22	1.272
N22-O23	1.393
C20-O24	1.428
C13:C5	1.411
O24-C17	1.423

angle	value (degrees)
C1-S2-O3	108.4
C1-S2-O4	107.4
C1-S2-C5	102.9
O3-S2-O4	119.5
O3-S2-C5	108.3
O4-S2-C5	109.1
S2-C5-N6	113.0
S2-C5-C13	124.8
N6-C5-C13	122.2
C5-N6-C7	117.7
N6-C7-C8	119.4
N6-C7-C11	120.4
C8-C7-C11	120.3
C7-C8-N9	114.6

**CS(=O)(=O)c1nc(C(N)=O)cnc1NC(=O)[C@H]1CC[C@@H](/C=N\O)O1**

bond	length (Å)
C1-S2	1.761
S2=O3	1.440
S2=O4	1.429
S2-C5	1.785
C5:N6	1.321
N6:C7	1.333
C7-C8	1.498
C8-N9	1.350
C8=O10	1.216
C7:C11	1.392
C11:N12	1.327
N12:C13	1.334
C13-N14	1.375
N14-C15	1.388
C15=O16	1.205
C15-C17	1.519
C17-C18	1.525
C18-C19	1.524
C19-C20	1.535
C20-C21	1.501
C21=N22	1.275
N22-O23	1.408
C20-O24	1.436
C13:C5	1.415
O24-C17	1.422

angle	value (degrees)
C1-S2-O3	107.8
C1-S2-O4	108.9
C1-S2-C5	103.6
O3-S2-O4	119.6
O3-S2-C5	107.1
O4-S2-C5	108.6
S2-C5-N6	114.5
S2-C5-C13	123.3
N6-C5-C13	122.2
C5-N6-C7	117.6
N6-C7-C8	119.3
N6-C7-C11	120.5
C8-C7-C11	120.2
C7-C8-N9	114.6

**CS(=O)(=O)c1nc(/C=N\O)[nH]c1CN(CCO)[C@]1(F)NNC[C@@H]1Br**

bond	length (Å)
C1-S2	1.761
S2=O3	1.430
S2=O4	1.439
S2-C5	1.747
C5:N6	1.367
N6:C7	1.323
C7-C8	1.449
C8=N9	1.281
N9-O10	1.405
C7:N11	1.359
N11:C12	1.359
C12-C13	1.495
C13-N14	1.459
N14-C15	1.460
C15-C16	1.520
C16-O17	1.415
N14-C18	1.373
C18-F19	1.488
C18-N20	1.460
N20-N21	1.447
N21-C22	1.463
C22-C23	1.522
C23-Br24	1.946
C12:C5	1.379
C23-C18	1.530

angle	value (degrees)
C1-S2-O3	108.0
C1-S2-O4	108.9
C1-S2-C5	102.4
O3-S2-O4	119.5
O3-S2-C5	109.9
O4-S2-C5	106.7
S2-C5-N6	121.0
S2-C5-C12	127.6
N6-C5-C12	111.4
C5-N6-C7	104.6
N6-C7-C8	122.6
N6-C7-N11	111.3
C8-C7-N11	126.1
C7-C8-N9	129.5